# Conformers (calculated, isolated molecules, atoms numbered as in the SMILES, hydrogens last, machine-learned potential, ±0.1 kcal/mol)

## C=C/C=C(\C(=O)CO)c1ccc(N)cc1

conformer: shape | energy above the lowest (kcal/mol)
1: C1-C2-C3-C4 179°; C3-C4-C5-O6 -35°; C4-C5-C7-O8 -177°; C5-C7-O8-H22 1°; C3-C4-C9-C10 133°; hydrogen bond O8-H···O6 1.99 Å | 0.00
2: C1-C2-C3-C4 179°; C3-C4-C5-O6 36°; C4-C5-C7-O8 175°; C5-C7-O8-H22 1°; C3-C4-C9-C10 -134°; hydrogen bond O8-H···O6 1.99 Å | 0.03
3: C1-C2-C3-C4 179°; C3-C4-C5-O6 98°; C4-C5-C7-O8 -178°; C5-C7-O8-H22 1°; C3-C4-C9-C10 -150°; hydrogen bond O8-H···O6 2.03 Å | 0.91
4: C1-C2-C3-C4 -180°; C3-C4-C5-O6 44°; C4-C5-C7-O8 29°; C5-C7-O8-H22 -70°; C3-C4-C9-C10 40° | 3.05

## C=C/C=C(/C(=O)CO)c1cccs1

1: C1-C2-C3-C4 -179°; C3-C4-C5-O6 -1°; C4-C5-C7-O8 180°; C5-C7-O8-H20 1°; C3-C4-C9-C10 -89°; hydrogen bond O8-H···O6 2.00 Å | 0.00
2: C1-C2-C3-C4 179°; C3-C4-C5-O6 -3°; C4-C5-C7-O8 -179°; C5-C7-O8-H20 -1°; C3-C4-C9-C10 -81°; hydrogen bond O8-H···O6 2.00 Å | 0.04
3: C1-C2-C3-C4 -177°; C3-C4-C5-O6 177°; C4-C5-C7-O8 -180°; C5-C7-O8-H20 0°; C3-C4-C9-C10 -135°; hydrogen bond O8-H···O6 1.96 Å | 1.03
4: C1-C2-C3-C4 -20°; C3-C4-C5-O6 -4°; C4-C5-C7-O8 -178°; C5-C7-O8-H20 0°; C3-C4-C9-C10 104°; hydrogen bond O8-H···O6 1.99 Å | 3.75
5: C1-C2-C3-C4 -177°; C3-C4-C5-O6 22°; C4-C5-C7-O8 45°; C5-C7-O8-H20 -71°; C3-C4-C9-C10 59° | 4.23

## C=C/C=C(\C(=O)CO)c1cccs1

1: C1-C2-C3-C4 179°; C3-C4-C5-O6 -34°; C4-C5-C7-O8 -174°; C5-C7-O8-H20 -1°; C3-C4-C9-C10 138°; hydrogen bond O8-H···O6 1.99 Å | 0.00
2: C1-C2-C3-C4 -179°; C3-C4-C5-O6 -94°; C4-C5-C7-O8 178°; C5-C7-O8-H20 2°; C3-C4-C9-C10 167°; hydrogen bond O8-H···O6 2.04 Å | 0.38
3: C1-C2-C3-C4 -179°; C3-C4-C5-O6 -109°; C4-C5-C7-O8 -178°; C5-C7-O8-H20 -6°; C3-C4-C9-C10 -28°; hydrogen bond O8-H···O6 2.04 Å | 1.66
4: C1-C2-C3-C4 -178°; C3-C4-C5-O6 -112°; C4-C5-C7-O8 -177°; C5-C7-O8-H20 -7°; C3-C4-C9-C10 16°; hydrogen bond O8-H···O6 2.04 Å | 2.35

## C=C/C=C(\C(=O)COC)C(C)C

1: C1-C2-C3-C4 178°; C3-C4-C5-O6 -144°; C4-C5-C7-O8 26°; C5-C7-O8-C9 72°; C3-C4-C10-C11 7° | 0.00
2: C1-C2-C3-C4 -178°; C3-C4-C5-O6 -110°; C4-C5-C7-O8 -180°; C5-C7-O8-C9 74°; C3-C4-C10-C11 106° | 0.11
3: C1-C2-C3-C4 -179°; C3-C4-C5-O6 -102°; C4-C5-C7-O8 177°; C5-C7-O8-C9 75°; C3-C4-C10-C11 110° | 0.57
4: C1-C2-C3-C4 179°; C3-C4-C5-O6 -118°; C4-C5-C7-O8 10°; C5-C7-O8-C9 -179°; C3-C4-C10-C11 105° | 0.89
5: C1-C2-C3-C4 -176°; C3-C4-C5-O6 -58°; C4-C5-C7-O8 -39°; C5-C7-O8-C9 -71°; C3-C4-C10-C11 -105° | 0.94

## C=C/C=C(/C(=O)COC)[Si](C)(C)C

1: C1-C2-C3-C4 -179°; C3-C4-C5-O6 -158°; C4-C5-C7-O8 44°; C5-C7-O8-C9 64°; C3-C4-Si10-C11 -133° | 0.00
2: C1-C2-C3-C4 179°; C3-C4-C5-O6 -43°; C4-C5-C7-O8 -22°; C5-C7-O8-C9 -76°; C3-C4-Si10-C11 -68° | 0.18
3: C1-C2-C3-C4 178°; C3-C4-C5-O6 127°; C4-C5-C7-O8 176°; C5-C7-O8-C9 75°; C3-C4-Si10-C11 -67° | 1.67

## C=C/C=C(\C(=O)COC)[Si](C)(C)C

1: C1-C2-C3-C4 177°; C3-C4-C5-O6 49°; C4-C5-C7-O8 19°; C5-C7-O8-C9 77°; C3-C4-Si10-C11 -168° | 0.00
2: C1-C2-C3-C4 -178°; C3-C4-C5-O6 139°; C4-C5-C7-O8 -18°; C5-C7-O8-C9 -72°; C3-C4-Si10-C11 -102° | 0.72
3: C1-C2-C3-C4 -179°; C3-C4-C5-O6 -109°; C4-C5-C7-O8 -179°; C5-C7-O8-C9 -76°; C3-C4-Si10-C11 -11° | 0.78
4: C1-C2-C3-C4 178°; C3-C4-C5-O6 -130°; C4-C5-C7-O8 14°; C5-C7-O8-C9 -178°; C3-C4-Si10-C11 -139° | 1.30
5: C1-C2-C3-C4 178°; C3-C4-C5-O6 100°; C4-C5-C7-O8 -178°; C5-C7-O8-C9 -74°; C3-C4-Si10-C11 -169° | 2.06